## Conformers of NC(=O)N(C(=O)c1cnoc1)[C@H]1CC[C@@H](OC(F)(F)F)C1, computed (gas phase, atoms numbered as in the SMILES, hydrogens last, from a machine-learned potential, ±0.4 kJ/mol)

| conformer | shape | ΔE (kJ/mol) |
| --- | --- | --- |
| 1 | H22-N1-C2-O3 -180°; N1-C2-N4-C5 11°; C2-N4-C5-O6 -18°; N4-C5-C7-C8 157°; C2-N4-C12-C13 -64°; hydrogen bond N1-H···O6 1.84 Å | 0.00 |
| 2 | H22-N1-C2-O3 0°; N1-C2-N4-C5 -4°; C2-N4-C5-O6 14°; N4-C5-C7-C8 -158°; C2-N4-C12-C13 -54°; hydrogen bond N1-H···O6 1.82 Å | 0.63 |
| 3 | H22-N1-C2-O3 0°; N1-C2-N4-C5 3°; C2-N4-C5-O6 -14°; N4-C5-C7-C8 -37°; C2-N4-C12-C13 -66°; hydrogen bond N1-H···O6 1.83 Å | 5.41 |
| 4 | H22-N1-C2-O3 176°; N1-C2-N4-C5 -7°; C2-N4-C5-O6 17°; N4-C5-C7-C8 -154°; C2-N4-C12-C13 -58°; hydrogen bond N1-H···O6 1.83 Å | 5.80 |
| 5 | H22-N1-C2-O3 163°; N1-C2-N4-C5 -167°; C2-N4-C5-O6 -150°; N4-C5-C7-C8 19°; C2-N4-C12-C13 -80°; hydrogen bond N1-H···O16 2.08 Å | 13.46 |